Calculated positions (Å), a relaxed molecule. Atoms in no particular order

H1: at (0.783, -2.394, -2.247)
H2: at (0.174, 3.602, 0.863)
H3: at (-2.034, -0.354, -0.191)
C4: at (0.717, 2.663, 0.797)
H5: at (-0.742, -0.551, -2.105)
C6: at (0.442, -0.107, 1.026)
O7: at (-1.542, 1.448, 0.409)
O8: at (-0.645, 1.563, 2.723)
S9: at (-0.421, 1.425, 1.319)
C10: at (0.573, -0.343, -0.464)
C11: at (-0.552, -1.098, -1.175)
H12: at (1.026, 2.462, -0.224)
C13: at (-0.056, -2.474, -1.564)
H14: at (-0.865, -3.042, -2.011)
Cl15: at (0.510, -3.388, -0.137)
O16: at (-1.711, -1.239, -0.403)
H17: at (1.423, -0.040, 1.489)
H18: at (-0.171, -0.868, 1.506)
H19: at (1.566, 2.664, 1.474)
O20: at (1.525, 0.068, -1.084)

SMILES: CS(=O)(=O)CC(=O)[C@H](O)CCl